Vibrations, calculated (gas phase, harmonic):

CC(C)[C@@]1(C(=O)[C@@H]2C[C@H](Br)OC[C@H]3CCCCC[C@@H]32)[C@@H]2CC[C@@]21S, C20H31BrO2S

Harmonic vibrations (cm^-1): 28, 47, 49, 54, 78, 91, 100, 117, 131, 153, 160, 162, 188, 206, 215, 223, 234, 238, 242, 260, 270, 280, 298, 308, 315, 330, 337, 366, 378, 398, 404, 429, 439, 462, 474, 485, 509, 526, 541, 591, 634, 660, 753, 768, 769, 796, 802, 813, 836, 852, 869, 879, 899, 917, 928, 931, 942, 949, 954, 964, 973, 981, 990, 1003, 1022, 1038, 1047, 1054, 1067, 1078, 1083, 1096, 1101, 1112, 1123, 1130, 1154, 1158, 1162, 1177, 1180, 1183, 1197, 1212, 1222, 1228, 1233, 1238, 1250, 1251, 1274, 1283, 1285, 1297, 1301, 1320, 1324, 1332, 1334, 1347, 1352, 1362, 1376, 1381, 1387, 1393, 1396, 1403, 1404, 1408, 1414, 1420, 1422, 1427, 1477, 1486, 1488, 1490, 1491, 1495, 1499, 1502, 1506, 1510, 1511, 1512, 1515, 1730, 2653, 2981, 3002, 3008, 3014, 3019, 3021, 3031, 3034, 3034, 3035, 3037, 3041, 3052, 3056, 3066, 3070, 3072, 3077, 3079, 3082, 3086, 3094, 3104, 3110, 3121, 3122, 3129, 3144, 3155, 3183
Zero-point energy: 1258 kJ/mol
Entropy at 298.15 K (vibrations below 60 cm^-1 counted as 60): 685.5 J/(mol K)
Rotational constants (GHz): 0.205, 0.163, 0.113

CO[C@@H](C[C@@]12CCCC[C@H]1OCCC2)[C@H](S)C1CCCC1, C18H32O2S

Harmonic vibrations (cm^-1): 19, 23, 42, 66, 81, 98, 116, 133, 140, 172, 177, 191, 198, 202, 223, 235, 266, 274, 283, 315, 329, 340, 348, 373, 420, 437, 444, 485, 490, 525, 538, 549, 584, 596, 614, 697, 708, 760, 794, 804, 830, 851, 855, 862, 882, 884, 894, 913, 915, 922, 934, 948, 961, 977, 982, 995, 1015, 1026, 1031, 1046, 1061, 1068, 1078, 1080, 1092, 1113, 1130, 1142, 1152, 1160, 1167, 1179, 1182, 1184, 1208, 1211, 1218, 1224, 1240, 1243, 1255, 1273, 1277, 1290, 1294, 1298, 1302, 1313, 1322, 1331, 1334, 1344, 1351, 1354, 1355, 1364, 1373, 1377, 1378, 1384, 1388, 1393, 1403, 1410, 1412, 1420, 1477, 1481, 1486, 1491, 1492, 1494, 1497, 1498, 1499, 1502, 1507, 1511, 1514, 1515, 1522, 2702, 2927, 2976, 2997, 3004, 3008, 3016, 3019, 3025, 3032, 3034, 3036, 3040, 3045, 3047, 3048, 3054, 3058, 3074, 3075, 3080, 3083, 3086, 3092, 3093, 3099, 3104, 3104, 3110, 3111, 3123, 3125
Zero-point energy: 1261 kJ/mol
Entropy at 298.15 K (vibrations below 60 cm^-1 counted as 60): 627.0 J/(mol K)
Rotational constants (GHz): 0.439, 0.178, 0.159

C#C[C@@]1(O[C@@H](C)C(=O)OCSC)C[C@@H](SC)NC[C@@H]1C(=O)O, C14H21NO5S2

Harmonic vibrations (cm^-1): 18, 24, 37, 51, 58, 63, 75, 78, 84, 108, 120, 130, 144, 148, 156, 166, 185, 202, 211, 220, 236, 260, 278, 291, 297, 345, 371, 373, 401, 425, 435, 475, 491, 511, 534, 548, 598, 608, 638, 650, 679, 679, 721, 724, 733, 749, 775, 783, 789, 832, 865, 873, 928, 940, 946, 977, 979, 989, 994, 1008, 1020, 1043, 1056, 1079, 1108, 1115, 1129, 1140, 1150, 1161, 1176, 1181, 1207, 1258, 1270, 1283, 1293, 1300, 1335, 1337, 1349, 1350, 1353, 1358, 1367, 1398, 1400, 1414, 1429, 1459, 1468, 1475, 1478, 1481, 1494, 1496, 1499, 1507, 1508, 1813, 1822, 2168, 2972, 3022, 3047, 3051, 3052, 3053, 3059, 3076, 3087, 3109, 3113, 3137, 3139, 3143, 3144, 3150, 3154, 3160, 3459, 3524, 3768
Zero-point energy: 904 kJ/mol
Entropy at 298.15 K (vibrations below 60 cm^-1 counted as 60): 707.1 J/(mol K)
Rotational constants (GHz): 0.384, 0.143, 0.128

C#C[C@@]1(O[C@@H](C)C(=O)OCSC)C[C@@H](SC)NC[C@H]1C(=O)O, C14H21NO5S2

Harmonic vibrations (cm^-1): 34, 39, 41, 49, 63, 74, 84, 86, 103, 110, 119, 134, 146, 155, 168, 176, 189, 204, 206, 235, 248, 259, 272, 290, 300, 326, 344, 364, 390, 411, 426, 445, 490, 546, 567, 596, 614, 633, 649, 659, 667, 680, 696, 724, 729, 744, 752, 792, 796, 818, 878, 888, 913, 934, 945, 972, 973, 986, 988, 992, 1020, 1032, 1042, 1070, 1100, 1115, 1130, 1138, 1150, 1168, 1187, 1192, 1247, 1260, 1281, 1284, 1296, 1303, 1325, 1335, 1347, 1356, 1357, 1367, 1371, 1380, 1408, 1411, 1443, 1472, 1476, 1478, 1479, 1484, 1485, 1495, 1496, 1508, 1511, 1785, 1791, 2170, 3020, 3034, 3052, 3052, 3054, 3062, 3063, 3076, 3089, 3105, 3114, 3116, 3138, 3141, 3142, 3147, 3152, 3168, 3456, 3547, 3665
Zero-point energy: 905 kJ/mol
Entropy at 298.15 K (vibrations below 60 cm^-1 counted as 60): 698.8 J/(mol K)
Rotational constants (GHz): 0.397, 0.170, 0.150

C#C[C@@]1(O[C@H](C)C(=O)OCSC)C[C@@H](SC)NC[C@H]1C(=O)O, C14H21NO5S2

Harmonic vibrations (cm^-1): 16, 31, 48, 52, 61, 71, 78, 82, 87, 105, 120, 125, 134, 146, 169, 177, 181, 206, 223, 239, 250, 264, 281, 300, 321, 348, 355, 374, 385, 421, 433, 456, 512, 521, 539, 574, 605, 620, 654, 662, 668, 705, 708, 723, 744, 759, 775, 783, 812, 820, 855, 887, 921, 922, 933, 966, 972, 975, 985, 987, 1007, 1040, 1047, 1069, 1088, 1114, 1124, 1128, 1145, 1166, 1171, 1223, 1252, 1261, 1282, 1288, 1293, 1300, 1333, 1337, 1346, 1356, 1363, 1375, 1377, 1392, 1404, 1408, 1427, 1454, 1469, 1471, 1475, 1476, 1487, 1495, 1496, 1504, 1512, 1786, 1820, 2168, 3014, 3020, 3049, 3052, 3058, 3064, 3083, 3084, 3091, 3115, 3134, 3135, 3143, 3144, 3152, 3153, 3165, 3169, 3459, 3526, 3773
Zero-point energy: 906 kJ/mol
Entropy at 298.15 K (vibrations below 60 cm^-1 counted as 60): 700.8 J/(mol K)
Rotational constants (GHz): 0.332, 0.202, 0.154